**Electron affinities of radicals (computed, isolated molecules, 298.15 K, machine-learned potential, ±2 kJ/mol)**

| radical | anion | electron affinity (kJ/mol) |
| --- | --- | --- |
| [NH]C(=O)c1cccc(OCC(=O)O)c1 | [NH-]C(=O)c1cccc(OCC(=O)O)c1 | 314.3 |
| NC(=O)c1cccc(O[CH]C(=O)O)c1 | NC(=O)c1cccc(O[CH-]C(=O)O)c1 | 199.2 |
| NC(=O)c1cccc(OCC([O])=O)c1 | NC(=O)c1cccc(OCC(=O)[O-])c1 | 407.3 |